## Computed electron affinities of radicals (gas phase, 298.15 K, ±0.5 kcal/mol)

{"radical": "[C]#CCC(C)(C)OC(C)=O", "anion": "[C-]#CCC(C)(C)OC(C)=O", "electron_affinity_kcal_per_mol": 72.6}
{"radical": "C#CCC(C)(C)OC([CH2])=O", "anion": "C#CCC(C)(C)OC([CH2-])=O", "electron_affinity_kcal_per_mol": 44.6}